Geometry, calculated (gas phase, Å, at the energy minimum):

30
C9H16F3OP
C 0.0972 -0.1008 0.0791
H 0.0579 2.1124 -0.0350
H -0.8327 -0.4569 0.5277
H 1.9585 -1.5738 3.0226
H -1.2252 -2.2022 -1.2441
H 1.8356 -2.2667 1.4090
C -0.1688 -2.3928 -1.0495
H 0.3593 -1.9196 2.3365
C 0.3332 0.9435 2.6968
C -2.3622 1.9908 -0.3002
O -1.5358 1.3105 -1.0906
H 1.7352 1.3390 -1.6119
F -2.0212 3.2825 -0.1797
H -0.5871 0.3912 2.8917
C 0.6027 -1.0837 -1.0153
P 1.3619 0.1274 1.4124
H 0.0755 1.9566 2.3907
H 0.9099 1.0123 3.6189
F -3.5800 1.9353 -0.8121
C 0.6971 1.1549 -1.8959
C -0.1516 1.2319 -0.6413
C 0.5190 -0.2949 -2.3308
H 1.6593 -1.3026 -0.8255
C 1.3684 -1.5731 2.1065
F -2.4140 1.5043 0.9509
H -0.0913 -2.9287 -0.1036
H -0.4687 -0.4261 -2.7770
H 0.2076 -3.0454 -1.8377
H 1.2621 -0.6198 -3.0572
H 0.3981 1.8944 -2.6351

Structure: C[C@H]1CC[C@@H](OC(F)(F)F)[C@@H]1P(C)C